**Binding of pairs of molecules, computed (gas phase, best geometry found, against the relaxed molecules far apart, ±0.004 eV)**

| pair | interaction energy (eV) |
| --- | --- |
| dimethylamine (CNC) with dimethylamine (CNC) | -0.188 |
| O=C(CO)CCl with c1cnc[nH]1 | -0.371 |
| C/N=C(/C)O with methylamine (CN) | -0.409 |
| hydrosulfide ([SH-]) with dimethyl sulfoxide (CS(C)=O) | -0.774 |